Electron affinities of radicals, calculated (gas phase, 298.15 K, from a machine-learned potential, ±0.5 kcal/mol)

radical: anion; electron affinity (kcal/mol)
- C[C](CC=O)S(C)=O: C[C-](CC=O)S(C)=O; 39.3
- [CH2]S(=O)C(C)CC=O: [CH2-]S(=O)C(C)CC=O; 46.5
- CC([CH]C=O)S(C)=O: CC([CH-]C=O)S(C)=O; 58.7